Conformers (calculated, isolated molecules, atoms numbered as in the SMILES, hydrogens last, machine-learned potential, ±0.4 kJ/mol)

C#CC[C@H](N)C[Si](C)(C)C:

| conformer | shape | relative energy (kJ/mol) |
| --- | --- | --- |
| 1 | C2-C3-C4-N5 -56°; C3-C4-N5-H15 -66°; C3-C4-C6-Si7 -179°; C4-C6-Si7-C8 40° | 0.00 |
| 2 | C2-C3-C4-N5 60°; C3-C4-N5-H15 -62°; C3-C4-C6-Si7 -178°; C4-C6-Si7-C8 -83° | 1.15 |
| 3 | C2-C3-C4-N5 -61°; C3-C4-N5-H15 59°; C3-C4-C6-Si7 -168°; C4-C6-Si7-C8 59° | 5.19 |
| 4 | C2-C3-C4-N5 68°; C3-C4-N5-H15 -180°; C3-C4-C6-Si7 -61°; C4-C6-Si7-C8 -160° | 6.00 |
| 5 | C2-C3-C4-N5 -55°; C3-C4-N5-H15 -67°; C3-C4-C6-Si7 -64°; C4-C6-Si7-C8 -157° | 6.72 |

C#CC[C@H](N)Cc1ccc(Cl)cc1:

| conformer | shape | relative energy (kJ/mol) |
| --- | --- | --- |
| 1 | C2-C3-C4-N5 -62°; C3-C4-N5-H18 177°; C3-C4-C6-C7 -178°; C4-C6-C7-C8 77° | 0.00 |
| 2 | C2-C3-C4-N5 61°; C3-C4-N5-H18 59°; C3-C4-C6-C7 -58°; C4-C6-C7-C8 101° | 1.11 |
| 3 | C2-C3-C4-N5 -176°; C3-C4-N5-H18 -178°; C3-C4-C6-C7 -176°; C4-C6-C7-C8 79° | 1.39 |
| 4 | C2-C3-C4-N5 -177°; C3-C4-N5-H18 59°; C3-C4-C6-C7 63°; C4-C6-C7-C8 -91° | 1.64 |
| 5 | C2-C3-C4-N5 63°; C3-C4-N5-H18 -61°; C3-C4-C6-C7 -177°; C4-C6-C7-C8 78° | 2.72 |

C#CC[C@H](N)Cc1ccco1:

| conformer | shape | relative energy (kJ/mol) |
| --- | --- | --- |
| 1 | C2-C3-C4-N5 -62°; C3-C4-N5-H16 -180°; C3-C4-C6-C7 -177°; C4-C6-C7-C8 -105° | 0.00 |
| 2 | C2-C3-C4-N5 60°; C3-C4-N5-H16 -56°; C3-C4-C6-C7 -56°; C4-C6-C7-C8 114° | 1.37 |
| 3 | C2-C3-C4-N5 63°; C3-C4-N5-H16 -60°; C3-C4-C6-C7 -177°; C4-C6-C7-C8 -109° | 1.48 |
| 4 | C2-C3-C4-N5 -176°; C3-C4-N5-H16 68°; C3-C4-C6-C7 -177°; C4-C6-C7-C8 -105° | 1.87 |
| 5 | C2-C3-C4-N5 -63°; C3-C4-N5-H16 174°; C3-C4-C6-C7 -64°; C4-C6-C7-C8 114° | 2.14 |

C#CC[C@H](N)Cc1ccncc1:

| conformer | shape | relative energy (kJ/mol) |
| --- | --- | --- |
| 1 | C2-C3-C4-N5 -63°; C3-C4-N5-H17 176°; C3-C4-C6-C7 -178°; C4-C6-C7-C8 77° | 0.00 |
| 2 | C2-C3-C4-N5 61°; C3-C4-N5-H17 60°; C3-C4-C6-C7 -59°; C4-C6-C7-C8 102° | 0.96 |
| 3 | C2-C3-C4-N5 -176°; C3-C4-N5-H17 63°; C3-C4-C6-C7 -176°; C4-C6-C7-C8 -99° | 1.16 |
| 4 | C2-C3-C4-N5 -177°; C3-C4-N5-H17 60°; C3-C4-C6-C7 63°; C4-C6-C7-C8 87° | 1.77 |
| 5 | C2-C3-C4-N5 -62°; C3-C4-N5-H17 176°; C3-C4-C6-C7 -64°; C4-C6-C7-C8 -71° | 2.90 |